**Electron affinities of radicals (computed, gas phase, 298.15 K, ±3 kJ/mol)**

| radical | anion | electron affinity (kJ/mol) |
| --- | --- | --- |
| COc1ccc(C2C=C[C](C(=O)O)C=C2)cc1 | COc1ccc(C2C=C[C-](C(=O)O)C=C2)cc1 | 178.8 |
| COc1ccc(C2C=CC(C([O])=O)C=C2)cc1 | COc1ccc(C2C=CC(C(=O)[O-])C=C2)cc1 | 360.9 |
| COc1ccc(C2C=C[C](C(N)=O)C=C2)cc1 | COc1ccc(C2C=C[C-](C(N)=O)C=C2)cc1 | 165.0 |
| COc1ccc(C2C=CC(C([NH])=O)C=C2)cc1 | COc1ccc(C2C=CC(C([NH-])=O)C=C2)cc1 | 306.8 |